Conformers, calculated (gas phase, atoms numbered as in the SMILES, hydrogens last, from a machine-learned potential, ±0.4 kJ/mol)

**C[C@H]1CC[C@H]2C[C@H](COc3cc4c(Cl)csc4c(C#N)n3)C[C@H]2N1**

| conformer | shape | relative energy (kJ/mol) |
| --- | --- | --- |
| 1 | C6-C7-C8-O9 -180°; C7-C8-O9-C10 178°; C8-O9-C10-C11 179°; C1 on C2 equatorial; C6 on C5 axial; C22 on C23 equatorial | 0.0 |
| 2 | C6-C7-C8-O9 66°; C7-C8-O9-C10 -178°; C8-O9-C10-C11 179°; C1 on C2 equatorial; C6 on C5 axial; C22 on C23 equatorial | 7.7 |
| 3 | C6-C7-C8-O9 -58°; C7-C8-O9-C10 -179°; C8-O9-C10-C11 179°; C1 on C2 equatorial; C6 on C5 axial; C22 on C23 equatorial | 8.0 |
| 4 | C6-C7-C8-O9 -179°; C7-C8-O9-C10 -180°; C8-O9-C10-C11 179°; C1 on C2 equatorial; C6 on C5 axial; C22 on C23 equatorial | 8.1 |
| 5 | C6-C7-C8-O9 -57°; C7-C8-O9-C10 -173°; C8-O9-C10-C11 178°; C1 on C2 equatorial; C6 on C5 axial; C22 on C23 equatorial | 8.1 |

**C[C@H]1CC[C@H]2C[C@H](COc3cc4c(Cl)csc4c(C#N)n3)C[C@@H]2N1**

| conformer | shape | relative energy (kJ/mol) |
| --- | --- | --- |
| 1 | C6-C7-C8-O9 63°; C7-C8-O9-C10 79°; C8-O9-C10-C11 -176°; C1 on C2 axial; C6 on C5 equatorial; C22 on C23 equatorial | 0.0 |
| 2 | C6-C7-C8-O9 -57°; C7-C8-O9-C10 179°; C8-O9-C10-C11 179°; C1 on C2 axial; C6 on C5 equatorial; C22 on C23 equatorial | 0.4 |
| 3 | C6-C7-C8-O9 -179°; C7-C8-O9-C10 179°; C8-O9-C10-C11 180°; C1 on C2 axial; C6 on C5 equatorial; C22 on C23 equatorial | 0.6 |
| 4 | C6-C7-C8-O9 -178°; C7-C8-O9-C10 -180°; C8-O9-C10-C11 179°; C1 on C2 axial; C6 on C5 equatorial; C22 on C23 equatorial | 2.5 |
| 5 | C6-C7-C8-O9 -171°; C7-C8-O9-C10 -78°; C8-O9-C10-C11 176°; C1 on C2 axial; C6 on C5 equatorial; C22 on C23 equatorial | 3.2 |

**C[C@H]1CC[C@H]2C[C@@H](COc3cc4c(Cl)csc4c(C#N)n3)C[C@H]2N1**

| conformer | shape | relative energy (kJ/mol) |
| --- | --- | --- |
| 1 | C6-C7-C8-O9 62°; C7-C8-O9-C10 -177°; C8-O9-C10-C11 -179°; C1 on C2 equatorial; C6 on C5 axial; C22 on C23 equatorial | 0.0 |
| 2 | C6-C7-C8-O9 -62°; C7-C8-O9-C10 179°; C8-O9-C10-C11 178°; C1 on C2 equatorial; C6 on C5 axial; C22 on C23 equatorial | 7.3 |
| 3 | C6-C7-C8-O9 -177°; C7-C8-O9-C10 -180°; C8-O9-C10-C11 179°; C1 on C2 equatorial; C6 on C5 axial; C22 on C23 equatorial | 7.4 |
| 4 | C6-C7-C8-O9 -55°; C7-C8-O9-C10 -80°; C8-O9-C10-C11 178°; C1 on C2 equatorial; C6 on C5 axial; C22 on C23 equatorial | 8.0 |
| 5 | C6-C7-C8-O9 -57°; C7-C8-O9-C10 -79°; C8-O9-C10-C11 178°; C1 on C2 equatorial; C6 on C5 axial; C22 on C23 equatorial | 8.2 |

**C[C@H]1CC[C@H]2C[C@@H](COc3cc4c(Cl)csc4c(C#N)n3)C[C@@H]2N1**

| conformer | shape | relative energy (kJ/mol) |
| --- | --- | --- |
| 1 | C6-C7-C8-O9 -175°; C7-C8-O9-C10 -179°; C8-O9-C10-C11 -180°; C1 on C2 axial; C6 on C5 equatorial; C22 on C23 equatorial | 0.0 |
| 2 | C6-C7-C8-O9 179°; C7-C8-O9-C10 80°; C8-O9-C10-C11 -176°; C1 on C2 axial; C6 on C5 equatorial; C22 on C23 equatorial | 0.7 |
| 3 | C6-C7-C8-O9 -52°; C7-C8-O9-C10 -78°; C8-O9-C10-C11 175°; C1 on C2 axial; C6 on C5 equatorial; C22 on C23 equatorial | 1.8 |
| 4 | C6-C7-C8-O9 70°; C7-C8-O9-C10 -103°; C8-O9-C10-C11 165°; C1 on C2 axial; C6 on C5 equatorial; C22 on C23 equatorial | 3.7 |